# Bonds broken and formed, calculated (isolated molecules, 298.15 K, bond dissociation enthalpies in kcal/mol, from a machine-learned potential, ±0.5 kcal/mol)

NC(=O)c1ccc(Br)nc1 + ClCl -> NC(=O)Cl + Clc1ccc(Br)nc1
Broken: C-C in NC(=O)c1ccc(Br)nc1 101.3, Cl-Cl in ClCl 57.8
Formed: C-Cl in NC(=O)Cl 84.4, C-Cl in Clc1ccc(Br)nc1 96.6
ΔH = 159.1 - 181.0 = -21.9 kcal/mol